## Enthalpies of isomers (calculated, gas phase, 298.15 K)

### C15H27FNO5PS (±0.3 kcal/mol)

isomer: relative enthalpy (kcal/mol)
- C=C[C@](N)(SC)[C@H]1COC[C@H]([P@](CC(=O)OC)C[C@@H](F)CO)[C@H]1O: 0.0
- C=C[C@](N)(SC)[C@H]1COC[C@H]([P@@](CC(=O)OC)C[C@@H](F)CO)[C@H]1O: 2.9
- C=C[C@](N)(SC)[C@H]1COC[C@H]([P@@](CC(=O)OC)C[C@H](F)CO)[C@H]1O: 2.9

### C15H14N2 (±0.3 kcal/mol)

- Cc1ccc(/C=C/C=N\c2ccncc2)cc1: 1.8
- Cc1ccc(/C=C\C=N/c2ccncc2)cc1: 5.0
- Cc1ccc(/C=C/C=N/c2ccncc2)cc1: 0.0
- Cc1ccc(/C=C\C=N\c2ccncc2)cc1: 3.1

### C11H15N (±0.5 kcal/mol)

- CCC/C=C/c1cccc(N)c1: 0.0
- CCc1cccc(/C=C/CN)c1: 5.1

### C11H9F3O2 (±0.3 kcal/mol)

- FC(F)(F)O/C=C/C=C\Oc1ccccc1: 0.8
- FC(F)(F)O/C=C/C=C/Oc1ccccc1: 1.4
- FC(F)(F)O/C=C\C=C/Oc1ccccc1: 0.0
- FC(F)(F)O/C=C\C=C\Oc1ccccc1: 0.8

### C18H16F2N2OS (±1 kcal/mol)

- FC(F)[C@H](Cc1ccc(CSc2ccccc2)cc1)c1nnco1: 3.2
- CSc1cc(CCc2cc(C(F)F)c(C=O)c3ccccc23)[nH]n1: 0.0

### C16H22N4O3S (±1 kcal/mol)

- O=S(=O)(N[C@H]1C[C@H]2Cc3cnncc3[C@H]21)[C@@H]1CN[C@@H]2CCCO[C@@H]21: 99.5
- O=C(Nc1ccccc1)[C@]1(C(=O)O[C@@H]2CCNCS2)CCNCN1: 45.0
- CC(=O)N[C@]12CCCC[C@]13OCC[C@@H]3[C@H](Sc1ncncn1)OC2: 45.8
- CN[C@]12CC[C@](OC)([N+](=O)[O-])[C@H]1C[C@@H](/C=N/c1ccccn1)CS2: 129.7
- O=C(O[C@H]1SCNC[C@H]1NC(=O)[C@@H]1CN[C@@H]2CC[C@@H]21)c1ccc[nH]1: 59.6
- COC(=O)[C@H](C[C@]12C[C@H]1C[C@@H]1CCCC[C@H]1N2)C(=O)c1nnns1: 89.4
- CS[C@H](CO)C[C@](N)(c1cccc(CO)c1)c1cnnn1C(C)=O: 73.0
- NC(=O)[C@H]1C[C@H]2SCCC[C@@H]2[C@H](NC(=O)Nc2ccccn2)[C@H]1O: 0.0
- CC(C)[C@H]1CS[C@H]2CC[C@H]([C@H](C=O)c3cnnnc3[N+](=O)[O-])[C@H]2C1: 163.6